Calculated enthalpies of homolysis (gas phase, 298.15 K, machine-learned potential, ±0.6 kcal/mol)

**COC(=O)c1c[nH]c(NC(C)=O)n1**

| bond | radicals formed | enthalpy of homolysis (kcal/mol) |
| --- | --- | --- |
| C-N | COC(=O)c1c[nH]c([NH])n1 + C[C]=O | 82.6 |
| C-O | [CH3] + CC(=O)Nc1nc(C([O])=O)c[nH]1 | 87.2 |
| N-H | COC(=O)C1=C[N]C(NC(C)=O)=N1 + [H] | 91.8 |
| C-C | COC(=O)c1c[nH]c(N[C]=O)n1 + [CH3] | 91.8 |
| N-H | COC(=O)c1c[nH]c([N]C(C)=O)n1 + [H] | 94.8 |
| C-H | [CH2]C(=O)Nc1nc(C(=O)OC)c[nH]1 + [H] | 97.8 |
| C-H | [CH2]OC(=O)c1c[nH]c(NC(C)=O)n1 + [H] | 99.2 |
| C-O | C[O] + CC(=O)Nc1nc([C]=O)c[nH]1 | 99.7 |
| C-C | CO[C]=O + CC(=O)Nc1n[c]c[nH]1 | 112.9 |
| C-N | COC(=O)c1c[nH][c]n1 + CC([NH])=O | 121.3 |
| C-H | COC(=O)c1[c][nH]c(NC(C)=O)n1 + [H] | 122.1 |

**CCc1cc(Cc2ccccc2)n[nH]1**

| bond | radicals formed | enthalpy of homolysis (kcal/mol) |
| --- | --- | --- |
| C-C | [CH3] + [CH2]c1cc(Cc2ccccc2)n[nH]1 | 77.3 |
| C-H | CCc1cc([CH]c2ccccc2)n[nH]1 + [H] | 81.9 |
| C-H | C[CH]c1cc(Cc2ccccc2)n[nH]1 + [H] | 87.2 |
| C-C | [CH2]c1cc(CC)[nH]n1 + [c]1ccccc1 | 92.6 |
| C-C | CCc1c[c]n[nH]1 + [CH2]c1ccccc1 | 96.5 |
| C-H | [CH2]Cc1cc(Cc2ccccc2)n[nH]1 + [H] | 101.3 |
| N-H | CCC1=CC(Cc2ccccc2)=N[N]1 + [H] | 103.0 |
| C-C | [CH2]C + [c]1cc(Cc2ccccc2)n[nH]1 | 109.5 |
| C-H | CCc1cc(Cc2c[c]ccc2)n[nH]1 + [H] | 112.3 |
| C-H | CCc1cc(Cc2[c]cccc2)n[nH]1 + [H] | 112.5 |
| C-H | CCc1cc(Cc2cc[c]cc2)n[nH]1 + [H] | 112.8 |
| C-H | CCc1[c]c(Cc2ccccc2)n[nH]1 + [H] | 120.2 |

**N#CCC=C(O)CC(=O)O**

| bond | radicals formed | enthalpy of homolysis (kcal/mol) |
| --- | --- | --- |
| C-H | N#CCC=C(O)[CH]C(=O)O + [H] | 78.8 |
| C-H | N#C[CH]C=C(O)CC(=O)O + [H] | 79.1 |
| C-C | [CH2]C(O)=CCC#N + O=[C]O | 81.2 |
| O-H | N#CCC=C([O])CC(=O)O + [H] | 85.9 |
| C-C | [CH2]C#N + [CH]=C(O)CC(=O)O | 98.3 |
| C-C | N#CCC=[C]O + [CH2]C(=O)O | 100.1 |
| C-C | [C]#N + [CH2]C=C(O)CC(=O)O | 104.9 |
| C-O | N#CCC=C(O)C[C]=O + [OH] | 111.2 |
| C-O | N#CCC=[C]CC(=O)O + [OH] | 112.8 |
| O-H | N#CCC=C(O)CC([O])=O + [H] | 113.0 |
| C-H | N#CC[C]=C(O)CC(=O)O + [H] | 114.7 |